Bond strengths, computed (gas phase, 298.15 K, machine-learned potential, ±2 kJ/mol)

**CCC(O)(C#N)C[Si](C)(C)C**

bond: radicals formed, bond dissociation enthalpy (kJ/mol)
C-C: [CH3] (methyl radical) + [CH2]C(O)(C#N)C[Si](C)(C)C, 383
C-C: [CH2]C (ethyl radical) + C[Si](C)(C)C[C](O)C#N, 314
C-O: CC[C](C#N)C[Si](C)(C)C + [OH] (hydroxyl radical), 346
C-C: CC[C](O)C[Si](C)(C)C + [C]#N, 474
C-C: CC[C](O)C#N + [CH2][Si](C)(C)C, 317
C-Si: [CH2]C(O)(C#N)CC + C[Si](C)C, 386
C-Si: CCC(O)(C#N)C[Si](C)C + [CH3] (methyl radical), 386
C-H: [CH2]CC(O)(C#N)C[Si](C)(C)C + [H] (hydrogen atom), 426
C-H: C[CH]C(O)(C#N)C[Si](C)(C)C + [H] (hydrogen atom), 418
O-H: CCC([O])(C#N)C[Si](C)(C)C + [H] (hydrogen atom), 448
C-H: CCC(O)(C#N)[CH][Si](C)(C)C + [H] (hydrogen atom), 417
C-H: [CH2][Si](C)(C)CC(O)(C#N)CC + [H] (hydrogen atom), 424

**CCC(O)(C#N)Cc1ccc(C#N)cc1**

C-C: [CH3] (methyl radical) + [CH2]C(O)(C#N)Cc1ccc(C#N)cc1, 388
C-C: [CH2]C (ethyl radical) + N#C[C](O)Cc1ccc(C#N)cc1, 333
C-O: CC[C](C#N)Cc1ccc(C#N)cc1 + [OH] (hydroxyl radical), 363
C-C: CC[C](O)Cc1ccc(C#N)cc1 + [C]#N, 477
C-C: CC[C](O)C#N + [CH2]c1ccc(C#N)cc1, 276
C-C: [CH2]C(O)(C#N)CC + N#Cc1cc[c]cc1, 443
C-C: CCC(O)(C#N)Cc1cc[c]cc1 + [C]#N, 558
C-H: [CH2]CC(O)(C#N)Cc1ccc(C#N)cc1 + [H] (hydrogen atom), 430
C-H: C[CH]C(O)(C#N)Cc1ccc(C#N)cc1 + [H] (hydrogen atom), 422
O-H: CCC([O])(C#N)Cc1ccc(C#N)cc1 + [H] (hydrogen atom), 457
C-H: CCC(O)(C#N)[CH]c1ccc(C#N)cc1 + [H] (hydrogen atom), 384
C-H: CCC(O)(C#N)Cc1[c]cc(C#N)cc1 + [H] (hydrogen atom), 477
C-H: CCC(O)(C#N)Cc1c[c]c(C#N)cc1 + [H] (hydrogen atom), 480

**CCCC(O)(C#N)CC**

C-C: [CH3] (methyl radical) + [CH2]CC(O)(C#N)CC, 370
C-C: [CH2]C (ethyl radical) + [CH2]C(O)(C#N)CC, 378
C-C: [CH2]CC + CC[C](O)C#N, 325
C-O: CCC[C](C#N)CC + [OH] (hydroxyl radical), 358
C-C: CCC[C](O)CC + [C]#N, 478
C-C: CCC[C](O)C#N + [CH2]C (ethyl radical), 322
C-C: [CH2]C(O)(C#N)CCC + [CH3] (methyl radical), 382
C-H: [CH2]CCC(O)(C#N)CC + [H] (hydrogen atom), 426
C-H: C[CH]CC(O)(C#N)CC + [H] (hydrogen atom), 412
C-H: CC[CH]C(O)(C#N)CC + [H] (hydrogen atom), 418
O-H: CCCC([O])(C#N)CC + [H] (hydrogen atom), 447
C-H: C[CH]C(O)(C#N)CCC + [H] (hydrogen atom), 417
C-H: [CH2]CC(O)(C#N)CCC + [H] (hydrogen atom), 424

**CCCC(O)(C#N)c1ccc(C#N)cc1**

C-C: [CH3] (methyl radical) + [CH2]CC(O)(C#N)c1ccc(C#N)cc1, 379
C-C: [CH2]C (ethyl radical) + [CH2]C(O)(C#N)c1ccc(C#N)cc1, 385
C-C: [CH2]CC + N#C[C](O)c1ccc(C#N)cc1, 288
C-O: CCC[C](C#N)c1ccc(C#N)cc1 + [OH] (hydroxyl radical), 316
C-C: CCC[C](O)c1ccc(C#N)cc1 + [C]#N, 416
C-C: CCC[C](O)C#N + N#Cc1cc[c]cc1, 373
C-C: CCCC(O)(C#N)c1cc[c]cc1 + [C]#N, 557
C-H: [CH2]CCC(O)(C#N)c1ccc(C#N)cc1 + [H] (hydrogen atom), 426
C-H: C[CH]CC(O)(C#N)c1ccc(C#N)cc1 + [H] (hydrogen atom), 413
C-H: CC[CH]C(O)(C#N)c1ccc(C#N)cc1 + [H] (hydrogen atom), 424
O-H: CCCC([O])(C#N)c1ccc(C#N)cc1 + [H] (hydrogen atom), 453
C-H: CCCC(O)(C#N)c1[c]cc(C#N)cc1 + [H] (hydrogen atom), 477
C-H: CCCC(O)(C#N)c1c[c]c(C#N)cc1 + [H] (hydrogen atom), 480